Computed positions (Å), displacements from the relaxed shape (Å), forces (kJ/mol/Å, ±0.9) and work on the way back, half of force times distance (kJ/mol), distorted molecules. Atoms in the order of the SMILES, hydrogens last

C[Si](C)(C)/C=C/C=C\C=C\c1ccco1:

Positions:
C1 -3.584 -1.403 -3.442
Si2 -2.066 -1.284 -2.551
C3 -0.751 -0.319 -3.594
C4 -1.515 -2.839 -1.828
C5 -2.403 -0.100 -1.139
C6 -1.410 0.402 -0.105
C7 -1.799 1.204 0.981
C8 -0.821 1.519 1.806
C9 0.580 1.127 1.956
C10 1.409 1.649 3.078
C11 2.986 1.285 3.052
C12 3.872 1.476 3.875
C13 5.014 0.828 3.377
C14 4.714 0.272 2.132
O15 3.431 0.406 1.909
H16 -3.527 -1.936 -4.247
H17 -4.495 -1.856 -2.790
H18 -4.060 -0.338 -3.781
H19 -0.625 -0.921 -4.440
H20 -1.184 0.734 -3.951
H21 0.213 -0.334 -3.063
H22 -2.208 -3.327 -1.306
H23 -1.306 -3.366 -2.765
H24 -0.656 -2.628 -1.342
H25 -3.245 0.347 -0.706
H26 -0.388 -0.148 -0.267
H27 -2.697 1.463 1.215
H28 -1.031 2.305 2.627
H29 1.121 0.632 1.225
H30 1.195 2.271 3.637
H31 3.778 2.211 4.634
H32 6.046 0.923 3.923
H33 5.282 -0.432 1.642

Displacements:
C1 0.102 -0.077 -0.020
Si2 0.019 -0.147 -0.069
C3 0.032 0.046 -0.016
C4 -0.034 -0.033 0.070
C5 -0.015 -0.067 -0.131
C6 0.019 0.090 0.020
C7 -0.140 0.031 -0.036
C8 -0.083 -0.031 -0.127
C9 -0.073 -0.039 0.007
C10 -0.098 0.063 0.172
C11 0.086 0.046 0.082
C12 -0.011 -0.097 0.019
C13 -0.062 -0.106 -0.024
C14 -0.017 0.011 -0.144
O15 0.018 -0.027 -0.086
H16 0.028 0.025 0.052
H17 -0.037 -0.080 0.007
H18 -0.004 0.021 -0.016
H19 -0.059 0.081 -0.002
H20 -0.075 0.127 -0.001
H21 0.064 -0.119 -0.033
H22 0.016 -0.033 -0.040
H23 -0.037 0.099 -0.023
H24 -0.091 0.078 -0.028
H25 0.137 -0.025 0.120
H26 0.032 -0.081 -0.002
H27 -0.024 -0.077 0.083
H28 0.029 0.104 -0.110
H29 0.089 0.112 0.056
H30 0.044 0.038 -0.062
H31 0.017 0.014 -0.090
H32 -0.008 -0.047 0.076
H33 0.003 -0.073 0.052

Forces:
C1 -537.9 398.0 368.9
Si2 94.4 343.6 142.2
C3 -157.4 103.0 91.2
C4 44.0 81.0 -429.7
C5 404.3 173.9 402.6
C6 -162.0 -477.5 -564.0
C7 556.9 -222.8 -173.7
C8 206.2 279.5 443.7
C9 117.5 314.8 401.5
C10 492.9 -1259.6 -1393.5
C11 -1066.4 -232.9 -741.9
C12 540.1 163.5 418.5
C13 428.4 -16.4 8.4
C14 85.4 103.7 424.4
O15 -246.4 209.8 146.5
H16 19.5 -315.5 -473.4
H17 212.4 82.8 -124.3
H18 137.3 -224.8 81.5
H19 39.5 -70.4 -165.7
H20 120.2 -218.8 107.9
H21 -33.0 66.0 -17.0
H22 -251.1 -178.4 211.5
H23 33.8 -65.8 29.7
H24 271.5 16.0 172.8
H25 -221.1 24.1 -56.6
H26 -149.1 177.0 92.7
H27 -529.9 164.3 61.8
H28 -16.5 -139.9 -105.7
H29 68.8 -128.0 -111.6
H30 -405.9 1006.3 957.3
H31 17.9 -2.1 85.2
H32 -199.2 -49.5 -143.9
H33 84.9 -105.1 -147.0

Work:
C1 46.4
Si2 29.3
C3 0.9
C4 17.1
C5 35.2
C6 28.7
C7 39.3
C8 41.1
C9 9.0
C10 183.7
C11 81.6
C12 6.9
C13 12.5
C14 30.7
O15 11.3
H16 16.0
H17 7.7
H18 3.3
H19 3.9
H20 18.5
H21 4.7
H22 3.3
H23 4.2
H24 14.1
H25 18.8
H26 9.6
H27 -2.6
H28 1.7
H29 7.2
H30 19.5
H31 3.7
H32 3.5
H33 -0.1

Sum of the work: 710.8 kJ/mol. Energy above the relaxed shape: 709.6 kJ/mol

NC(=O)/C=C\C=N\C1CCC1:

Positions:
N1 -3.862 2.635 -1.658
C2 -2.797 1.690 -1.416
O3 -2.575 0.695 -1.858
C4 -1.993 2.461 -0.501
C5 -0.807 1.794 0.191
C6 -0.398 0.423 0.006
N7 0.702 0.096 0.616
C8 1.242 -1.290 0.321
C9 1.441 -2.097 1.545
C10 2.797 -2.578 0.915
C11 2.735 -1.055 0.130
H12 -4.283 2.200 -2.546
H13 -3.950 3.619 -1.473
H14 -2.353 3.425 0.235
H15 -0.410 2.282 1.099
H16 -0.824 -0.099 -0.716
H17 0.799 -1.679 -0.399
H18 0.603 -2.723 1.764
H19 1.580 -1.515 2.645
H20 3.557 -2.789 1.430
H21 2.665 -3.415 0.196
H22 2.980 -1.221 -0.921
H23 3.279 -0.398 0.604

Displacements:
N1 -0.074 0.005 0.133
C2 0.017 -0.103 -0.080
O3 0.105 0.028 -0.078
C4 -0.019 0.075 -0.239
C5 0.105 -0.006 -0.123
C6 -0.043 -0.064 -0.004
N7 0.032 -0.005 -0.055
C8 0.039 -0.094 -0.021
C9 0.011 0.068 0.023
C10 0.042 0.015 0.060
C11 0.014 0.209 0.060
H12 0.076 -0.114 0.007
H13 -0.098 0.037 0.017
H14 -0.101 0.048 0.160
H15 -0.029 -0.055 0.009
H16 0.001 0.014 0.051
H17 0.158 0.007 0.063
H18 -0.065 0.193 0.054
H19 -0.034 0.076 0.216
H20 -0.052 -0.011 -0.070
H21 0.051 0.034 -0.001
H22 -0.068 0.035 0.046
H23 0.057 0.069 -0.016

Forces:
N1 -157.1 -451.5 -382.9
C2 -205.0 1246.8 454.4
O3 76.4 -872.9 -438.6
C4 551.5 -42.4 704.5
C5 -465.4 236.7 -95.0
C6 348.2 293.9 242.7
N7 -127.0 -129.2 -29.4
C8 349.7 848.5 729.7
C9 76.8 9.5 292.0
C10 -574.8 248.0 -448.6
C11 -204.2 -795.6 -329.1
H12 -16.1 180.1 167.6
H13 58.8 -29.4 -1.2
H14 73.5 -254.7 -280.0
H15 5.6 -6.5 -85.6
H16 -196.4 -264.8 -285.1
H17 -366.9 -375.0 -616.6
H18 -18.4 -113.0 7.6
H19 -5.2 -90.6 -326.7
H20 564.5 -128.4 435.9
H21 -19.0 69.3 19.4
H22 50.9 59.6 14.1
H23 199.5 361.6 250.7

Work:
N1 20.8
C2 84.1
O3 -8.9
C4 91.0
C5 19.3
C6 17.4
N7 0.9
C8 40.7
C9 -4.1
C10 23.7
C11 94.4
H12 10.3
H13 3.4
H14 32.2
H15 0.3
H16 9.2
H17 49.7
H18 10.1
H19 38.6
H20 29.2
H21 -0.7
H22 0.4
H23 -16.2

Sum of the work: 546.0 kJ/mol. Energy above the relaxed shape: 544.4 kJ/mol

O=C1C[C@H]([C@@H]2CO2)C(=O)O1:

Positions:
O1 -3.373 -0.099 0.023
C2 -2.246 -0.304 0.211
C3 -1.026 0.612 0.354
C4 0.116 -0.351 0.672
C5 1.382 -0.142 -0.254
C6 1.808 1.060 -0.599
O7 1.301 0.221 -1.488
C8 -0.495 -1.780 0.392
O9 0.201 -2.669 0.461
O10 -1.735 -1.676 0.187
H11 -0.802 1.031 -0.680
H12 -1.411 1.447 0.927
H13 0.434 -0.216 1.810
H14 2.201 -0.793 0.061
H15 1.138 2.110 -0.461
H16 2.909 1.397 -0.762

Displacements:
O1 0.027 0.037 -0.033
C2 -0.005 0.070 0.071
C3 0.048 0.031 0.153
C4 0.009 -0.059 0.082
C5 0.002 -0.061 -0.066
C6 0.029 -0.180 0.062
O7 0.084 -0.053 0.070
C8 -0.083 -0.074 0.010
O9 -0.004 0.052 0.065
O10 0.038 0.002 0.005
H11 0.138 0.039 0.120
H12 -0.112 0.057 0.038
H13 0.097 -0.008 0.154
H14 0.058 0.035 0.071
H15 -0.006 0.017 -0.004
H16 0.082 -0.058 0.058

Forces:
O1 -135.1 18.2 13.0
C2 264.1 -68.8 -72.5
C3 -65.2 -37.6 -192.0
C4 60.0 119.5 114.2
C5 -129.8 -621.3 837.6
C6 298.0 1179.5 -20.0
O7 -189.2 -124.6 -680.3
C8 143.8 728.2 160.6
O9 310.6 -634.1 -12.7
O10 -472.3 -13.3 -80.3
H11 -62.1 -45.0 91.9
H12 78.8 9.6 64.1
H13 -39.5 -70.6 -234.6
H14 -42.5 -64.1 -38.0
H15 156.0 -279.4 -2.4
H16 -175.9 -95.9 51.4

Work:
O1 1.7
C2 5.6
C3 16.8
C4 -1.4
C5 8.8
C6 102.5
O7 28.5
C8 32.1
O9 17.5
O10 9.2
H11 -0.4
H12 2.9
H13 19.7
H14 3.7
H15 2.8
H16 2.9

Sum of the work: 253.0 kJ/mol. Energy above the relaxed shape: 249.8 kJ/mol

C#CCCC(=O)/N=C\c1ccc(C)cc1:

Positions:
C1 0.779 -1.202 -2.979
C2 0.188 -0.151 -3.185
C3 -0.426 1.107 -3.496
C4 -0.740 1.893 -2.155
C5 -2.066 1.370 -1.446
O6 -2.633 0.394 -1.759
N7 -2.151 1.744 -0.301
C8 -1.720 1.631 0.900
C9 -0.684 0.607 1.366
C10 -0.197 0.569 2.626
C11 0.885 -0.310 3.052
C12 1.101 -1.435 2.247
C13 2.220 -2.531 2.815
C14 0.658 -1.431 0.862
C15 -0.325 -0.429 0.474
H16 1.324 -2.225 -2.812
H17 -1.534 0.883 -4.070
H18 0.092 1.688 -4.007
H19 0.235 1.937 -1.411
H20 -0.995 3.026 -2.442
H21 -1.994 2.162 1.623
H22 -0.489 1.481 3.257
H23 1.213 -0.137 3.934
H24 1.620 -3.187 3.180
H25 2.919 -1.879 3.142
H26 2.639 -2.962 1.573
H27 0.819 -2.355 0.211
H28 -0.906 -0.608 -0.574

Displacements:
C1 -0.031 -0.028 0.021
C2 -0.026 0.000 0.043
C3 0.056 -0.002 -0.014
C4 0.052 0.017 0.046
C5 -0.129 0.110 -0.024
O6 0.021 0.002 0.106
N7 0.036 -0.155 -0.090
C8 -0.044 0.024 -0.017
C9 0.039 0.059 0.087
C10 -0.065 -0.064 0.083
C11 0.079 -0.009 0.097
C12 -0.071 -0.078 0.127
C13 0.058 -0.142 0.238
C14 0.085 0.012 -0.001
C15 0.039 0.083 0.033
H16 -0.007 -0.145 0.004
H17 -0.123 -0.020 -0.059
H18 -0.049 -0.038 0.124
H19 0.152 0.002 0.140
H20 0.085 0.123 -0.007
H21 -0.024 -0.085 -0.126
H22 -0.082 0.035 0.055
H23 -0.045 0.075 -0.001
H24 -0.055 -0.053 -0.026
H25 -0.040 0.056 -0.022
H26 0.029 -0.055 -0.159
H27 -0.021 -0.097 0.009
H28 -0.089 0.027 -0.042

Forces:
C1 69.6 -144.8 20.2
C2 125.5 -189.6 -10.4
C3 -793.6 -421.2 468.9
C4 3.5 247.5 -58.8
C5 605.9 -142.9 -461.9
O6 -333.1 -384.2 -350.2
N7 -62.1 499.8 1052.7
C8 329.7 -552.7 -601.0
C9 -149.8 -76.1 -289.2
C10 196.9 203.4 236.5
C11 -528.4 -47.5 -645.5
C12 250.4 -10.3 -83.7
C13 -40.5 354.5 -1009.9
C14 -207.6 7.0 94.0
C15 37.4 -235.0 -197.7
H16 -146.9 273.1 -39.0
H17 296.0 67.1 151.8
H18 458.2 462.5 -479.7
H19 -261.7 -33.3 -163.6
H20 80.7 -215.3 51.2
H21 -286.7 472.9 533.6
H22 53.1 -151.4 -46.5
H23 241.6 51.7 552.8
H24 -237.7 -429.2 328.1
H25 230.7 82.9 205.9
H26 -90.5 85.7 395.9
H27 -6.7 154.2 89.3
H28 166.1 71.1 256.1

Work:
C1 -1.2
C2 1.9
C3 25.1
C4 -0.8
C5 41.4
O6 22.4
N7 87.2
C8 8.8
C9 17.7
C10 3.1
C11 52.0
C12 13.8
C13 146.5
C14 8.8
C15 12.3
H16 19.4
H17 23.4
H18 49.8
H19 31.4
H20 10.0
H21 50.3
H22 6.1
H23 3.8
H24 -13.6
H25 4.6
H26 35.1
H27 7.0
H28 11.8

Sum of the work: 677.9 kJ/mol. Energy above the relaxed shape: 704.0 kJ/mol